# Reaction energies, computed (isolated molecules, 298.15 K, ±0.7 kcal/mol)

reaction	type	reaction enthalpy (kcal/mol)	ΔG (kcal/mol)	log10 K
CCC(=O)OCS + FC(F)F (fluoroform) = O=C(CC(F)(F)F)OCS + C (methane)	reverse of the exchange of groups with methane	-4.4	-2.3	1.7
O=C(O)CC(F)(F)F + OCS = O=C(CC(F)(F)F)OCS + O (water)	reverse of the hydrolysis of the C(=O)-O bond	-3.3	-1.5	1.1
O=C(OCS)C(Cl)C(F)(F)F + Cl (hydrogen chloride) = O=C(CC(F)(F)F)OCS + ClCl (chlorine)	reverse of the chlorination of a saturated carbon	20.4	19.7	-14.4
CCC(F)(F)F + O=COCS = O=C(CC(F)(F)F)OCS + C (methane)	reverse of the exchange of groups with methane	-4.2	-2.1	1.5
NCOC(=O)CC(F)(F)F + 2 O (water) = O=C(CC(F)(F)F)OC[N+](=O)[O-] + 3 [H][H] (hydrogen)	reverse of the reduction of the nitro group with hydrogen	113.1	109.8	-80.5
O=C(O)CC(F)(F)F + O=[N+]([O-])CO = O=C(CC(F)(F)F)OC[N+](=O)[O-] + O (water)	reverse of the hydrolysis of the C(=O)-O bond	0.9	2.9	-2.1
O=C(OC[N+](=O)[O-])C(Cl)C(F)(F)F + Cl (hydrogen chloride) = O=C(CC(F)(F)F)OC[N+](=O)[O-] + ClCl (chlorine)	reverse of the chlorination of a saturated carbon	19.9	19.0	-13.9
CCC(=O)OC[N+](=O)[O-] + FC(F)F (fluoroform) = O=C(CC(F)(F)F)OC[N+](=O)[O-] + C (methane)	reverse of the exchange of groups with methane	-3.0	-0.8	0.6
CCC1CC1 (ethylcyclopropane) + O=COCBr = O=C(CC1CC1)OCBr + C (methane)	reverse of the exchange of groups with methane	-11.9	-9.6	7.0
O=C(CC1(Cl)CC1)OCBr + Cl (hydrogen chloride) = O=C(CC1CC1)OCBr + ClCl (chlorine)	reverse of the chlorination of a saturated carbon	28.2	27.0	-19.8
O=C(CC1CC1)OCCl + Br (hydrogen bromide) = O=C(CC1CC1)OCBr + Cl (hydrogen chloride)	reverse of the exchange of bromine for chlorine	-3.0	-2.6	1.9
CC(=O)OCBr + CC1CC1 (methylcyclopropane) = O=C(CC1CC1)OCBr + C (methane)	reverse of the exchange of groups with methane	-4.2	-1.2	0.9
CCOC(=O)CC1CC1 + FC(F)F (fluoroform) = O=C(CC1CC1)OCC(F)(F)F + C (methane)	reverse of the exchange of groups with methane	-4.4	-2.4	1.8
CC(=O)OCC(F)(F)F + CC1CC1 (methylcyclopropane) = O=C(CC1CC1)OCC(F)(F)F + C (methane)	reverse of the exchange of groups with methane	-2.3	0.4	-0.3
O=C(CC1CC1)OC(Cl)C(F)(F)F + Cl (hydrogen chloride) = O=C(CC1CC1)OCC(F)(F)F + ClCl (chlorine)	reverse of the chlorination of a saturated carbon	26.0	25.1	-18.4
CC(C)CC(=O)OCC(F)(F)F = O=C(CC1CC1)OCC(F)(F)F + [H][H] (hydrogen)	reverse of the opening of the three-membered ring with hydrogen	38.5	30.3	-22.2
O=C(CC1CC1Cl)OCCO + Cl (hydrogen chloride) = O=C(CC1CC1)OCCO + ClCl (chlorine)	reverse of the chlorination of a saturated carbon	28.3	27.3	-20.0
CCCCC(=O)OCCO = O=C(CC1CC1)OCCO + [H][H] (hydrogen)	reverse of the opening of the three-membered ring with hydrogen	36.0	28.4	-20.8
O=C(O)CC1CC1 (carboxymethylcyclopropane) + OCCO (ethylene glycol) = O=C(CC1CC1)OCCO + O (water)	reverse of the hydrolysis of the C(=O)-O bond	-3.9	-1.9	1.4
CCOC(=O)CC1CC1 + CO (methanol) = O=C(CC1CC1)OCCO + C (methane)	reverse of the exchange of groups with methane	-6.0	-3.3	2.4
O=C(CC1CC1Cl)OCCc1ccccc1 + Cl (hydrogen chloride) = O=C(CC1CC1)OCCc1ccccc1 + ClCl (chlorine)	reverse of the chlorination of a saturated carbon	28.3	27.5	-20.2
O=C(CC1CC1)OCCc1cccc([N+](=O)[O-])c1 + O (water) = O=C(CC1CC1)OCCc1ccccc1 + O[N+](=O)[O-] (nitric acid)	reverse of the nitration of the aromatic ring with nitric acid	31.8	29.9	-21.9
CCc1ccccc1 (ethylbenzene) + COC(=O)CC1CC1 = O=C(CC1CC1)OCCc1ccccc1 + C (methane)	reverse of the exchange of groups with methane	-6.0	-2.4	1.7
CCOC(=O)CC1CC1 + Cc1ccccc1 (toluene) = O=C(CC1CC1)OCCc1ccccc1 + C (methane)	reverse of the exchange of groups with methane	-3.1	0.9	-0.7
O=C(OCCl)C(Cl)C1CC1 + Cl (hydrogen chloride) = O=C(CC1CC1)OCCl + ClCl (chlorine)	reverse of the chlorination of a saturated carbon	28.1	27.1	-19.8
O=C(CC1(Cl)CC1)OCCl + Cl (hydrogen chloride) = O=C(CC1CC1)OCCl + ClCl (chlorine)	reverse of the chlorination of a saturated carbon	29.7	28.2	-20.7
CCC1CC1 (ethylcyclopropane) + O=COCCl = O=C(CC1CC1)OCCl + C (methane)	reverse of the exchange of groups with methane	-9.9	-8.0	5.9
CC(=O)OCCl + CC1CC1 (methylcyclopropane) = O=C(CC1CC1)OCCl + C (methane)	reverse of the exchange of groups with methane	-2.3	0.3	-0.2
CCCCC(=O)OCF = O=C(CC1CC1)OCF + [H][H] (hydrogen)	reverse of the opening of the three-membered ring with hydrogen	36.8	28.9	-21.2
CCC1CC1 (ethylcyclopropane) + O=COCF = O=C(CC1CC1)OCF + C (methane)	reverse of the exchange of groups with methane	-10.1	-8.2	6.0
O=C(O)CC1CC1 (carboxymethylcyclopropane) + OCF = O=C(CC1CC1)OCF + O (water)	reverse of the hydrolysis of the C(=O)-O bond	0.0	1.4	-1.0
CC(C)CC(=O)OCF = O=C(CC1CC1)OCF + [H][H] (hydrogen)	reverse of the opening of the three-membered ring with hydrogen	38.4	30.3	-22.2
CC(=O)OCc1ccccc1 + CC1CC1 (methylcyclopropane) = O=C(CC1CC1)OCc1ccccc1 + C (methane)	reverse of the exchange of groups with methane	-2.4	0.6	-0.5
O=C(CC1CC1)OCc1cccc(Cl)c1 + Cl (hydrogen chloride) = O=C(CC1CC1)OCc1ccccc1 + ClCl (chlorine)	reverse of the chlorination of the aromatic ring	29.3	28.7	-21.0
O=C(CC1CC1)OCc1ccccc1Cl + Cl (hydrogen chloride) = O=C(CC1CC1)OCc1ccccc1 + ClCl (chlorine)	reverse of the chlorination of the aromatic ring	29.3	28.6	-21.0
CCCCC(=O)OCc1ccccc1 = O=C(CC1CC1)OCc1ccccc1 + [H][H] (hydrogen)	reverse of the opening of the three-membered ring with hydrogen	36.9	28.5	-20.9
CC(=O)OCOC(F)(F)F + CC1CO1 (methyloxirane) = O=C(CC1CO1)OCOC(F)(F)F + C (methane)	reverse of the exchange of groups with methane	-0.9	2.0	-1.4
CCC1CO1 (ethyloxirane) + O=COCOC(F)(F)F = O=C(CC1CO1)OCOC(F)(F)F + C (methane)	reverse of the exchange of groups with methane	-10.1	-7.5	5.5
O=C(CC1CO1)OC(Cl)OC(F)(F)F + Cl (hydrogen chloride) = O=C(CC1CO1)OCOC(F)(F)F + ClCl (chlorine)	reverse of the chlorination of a saturated carbon	26.0	25.4	-18.6
O=C(O)CC1CO1 (carboxymethyloxirane) + OCOC(F)(F)F = O=C(CC1CO1)OCOC(F)(F)F + O (water)	reverse of the hydrolysis of the C(=O)-O bond	0.2	2.2	-1.6
O=CCCC(=O)OCC1CO1 + [H][H] (hydrogen) = O=C(CCCO)OCC1CO1	reverse of the loss of hydrogen from the alcohol	-16.3	-7.5	5.5
CCCC(=O)OCC1CO1 + CO (methanol) = O=C(CCCO)OCC1CO1 + C (methane)	reverse of the exchange of groups with methane	-6.5	-4.0	3.0
CC(=O)OCC1CO1 + CCCO (1-propanol) = O=C(CCCO)OCC1CO1 + C (methane)	reverse of the exchange of groups with methane	-3.8	-0.2	0.1
O=C(CC(Cl)CO)OCC1CO1 + Cl (hydrogen chloride) = O=C(CCCO)OCC1CO1 + ClCl (chlorine)	reverse of the chlorination of a saturated carbon	31.8	30.0	-22.0
CCC(=O)OC[SiH3] + CF (fluoromethane) = O=C(CCF)OC[SiH3] + C (methane)	reverse of the exchange of groups with methane	-4.7	-3.2	2.3
O=C(O)CCF + OC[SiH3] = O=C(CCF)OC[SiH3] + O (water)	reverse of the hydrolysis of the C(=O)-O bond	-5.0	-3.2	2.4
O=C(CC(F)Cl)OC[SiH3] + Cl (hydrogen chloride) = O=C(CCF)OC[SiH3] + ClCl (chlorine)	reverse of the chlorination of a saturated carbon	30.5	29.9	-21.9
CCCF + O=COC[SiH3] = O=C(CCF)OC[SiH3] + C (methane)	reverse of the exchange of groups with methane	-8.5	-6.5	4.8